Computed bond dissociation enthalpies (gas phase, 298.15 K, some bonds left out, from a machine-learned potential, ±0.02 eV):

O=CC1CCN(C=O)C1

bond	radicals formed	bond dissociation enthalpy (eV)
C-C	[CH]=O (formyl radical) + O=CN1C[CH]CC1	3.537
C-N	O=CC1CC[N]C1 + [CH]=O (formyl radical)	3.971
C-H	O=[C]C1CCN(C=O)C1 + [H] (hydrogen atom)	3.907
C-H	O=C[C]1CCN(C=O)C1 + [H] (hydrogen atom)	3.846
C-H	O=CC1[CH]CN(C=O)C1 + [H] (hydrogen atom)	4.277
C-H	O=CC1C[CH]N(C=O)C1 + [H] (hydrogen atom)	3.990
C-H	O=[C]N1CCC(C=O)C1 + [H] (hydrogen atom)	4.087
C-H	O=CC1[CH]N(C=O)CC1 + [H] (hydrogen atom)	3.930

CN(C)CS(=O)(=O)NCBr

bond	radicals formed	bond dissociation enthalpy (eV)
C-N	[CH3] (methyl radical) + C[N]CS(=O)(=O)NCBr	3.562
C-N	C[N]C + [CH2]S(=O)(=O)NCBr	3.511
C-S	[CH2]N(C)C + O=[S](=O)NCBr	2.887
N-S	CN(C)C[S](=O)=O + [NH]CBr	2.867
C-N	CN(C)CS([NH])(=O)=O + [CH2]Br	3.893
C-Br	[CH2]NS(=O)(=O)CN(C)C + [Br] (bromine atom)	2.869
C-H	[CH2]N(C)CS(=O)(=O)NCBr + [H] (hydrogen atom)	3.919
C-H	CN(C)[CH]S(=O)(=O)NCBr + [H] (hydrogen atom)	3.869
N-H	CN(C)CS(=O)(=O)[N]CBr + [H] (hydrogen atom)	4.548
C-H	CN(C)CS(=O)(=O)N[CH]Br + [H] (hydrogen atom)	4.190

C#CCC1C(=O)NC(=O)C1S

bond	radicals formed	bond dissociation enthalpy (eV)
C-C	[C]#C + [CH2]C1C(=O)NC(=O)C1S	5.451
C-C	C#C[CH2] + O=C1[CH]C(S)C(=O)N1	3.224
C-S	C#CCC1[CH]C(=O)NC1=O + [SH] (sulfanyl radical)	2.971
C-H	[C]#CCC1C(=O)NC(=O)C1S + [H] (hydrogen atom)	5.797
C-H	C#C[CH]C1C(=O)NC(=O)C1S + [H] (hydrogen atom)	3.927
C-H	C#CC[C]1C(=O)NC(=O)C1S + [H] (hydrogen atom)	4.013
C-H	C#CCC1[C](S)C(=O)NC1=O + [H] (hydrogen atom)	3.615
S-H	C#CCC1C(=O)NC(=O)C1[S] + [H] (hydrogen atom)	3.865